# Reaction thermochemistry (computed, gas phase, 298.15 K, from a machine-learned potential, ±0.03 eV)

reaction: ΔH (eV); ΔG (eV); log10 K
- Cc1ccc(C2NC(=O)C2Br)cc1 + nitric acid, O[N+](=O)[O-] -> Cc1ccc(C2NC(=O)C2Br)cc1[N+](=O)[O-] + water, O: -1.197; -1.087; 18.4
- Cc1ccc(C2NC(=O)C2Br)cc1 -> Cc1ccc(C2=CC(=O)N2)cc1 + hydrogen bromide, Br: 0.972; 0.503; -8.5
- Cc1ccc(C2NC(=O)C2Br)cc1 + chlorine, ClCl -> Cc1ccc(C2(Cl)NC(=O)C2Br)cc1 + hydrogen chloride, Cl: -1.275; -1.227; 20.7
- Cc1ccc(C2NC(=O)C2Br)cc1 + ammonia, N -> Cc1ccc(C2NC(=O)C2N)cc1 + hydrogen bromide, Br: 0.063; 0.076; -1.3
- CC(=O)C1CCCO1 + hydrogen cyanide, C#N -> CC(O)(C#N)C1CCCO1: -0.639; -0.112; 1.9
- CC(=O)C1CCCO1 + chlorine, ClCl -> CC(=O)C1(Cl)CCCO1 + hydrogen chloride, Cl: -1.500; -1.481; 25.0
- CC(=O)C1CCCO1 + water, O -> CC(O)(O)C1CCCO1: -0.366; 0.175; -3.0
- CC(=O)C1CCCO1 + chlorine, ClCl -> CC(=O)C1OCCC1Cl + hydrogen chloride, Cl: -1.289; -1.250; 21.1
- C=Cc1cc(C(=O)OC)c(C(N)=O)o1 + hydrogen bromide, Br -> COC(=O)c1cc(C(C)Br)oc1C(N)=O: -0.619; -0.148; 2.5
- C=Cc1cc(C(=O)OC)c(C(N)=O)o1 + methane, C -> ethylene, C=C + COC(=O)c1cc(C)oc1C(N)=O: 0.304; 0.249; -4.2
- C=Cc1cc(C(=O)OC)c(C(N)=O)o1 + hydrogen chloride, Cl -> COC(=O)c1cc(C(C)Cl)oc1C(N)=O: -0.519; -0.055; 0.9
- C=Cc1cc(C(=O)OC)c(C(N)=O)o1 + water, O -> C=Cc1cc(C(=O)OC)c(C(=O)O)o1 + ammonia, N: 0.343; 0.330; -5.6
- NS(=O)(=O)C1CCOC1 + chlorine, ClCl -> NS(=O)(=O)C1(Cl)CCOC1 + hydrogen chloride, Cl: -1.119; -1.099; 18.6
- NS(=O)(=O)C1CCOC1 + chlorine, ClCl -> NS(=O)(=O)C1COC(Cl)C1 + hydrogen chloride, Cl: -1.480; -1.456; 24.6